## Geometry and vibrations (computed, isolated molecules, Å, at the energy minimum)

### O=C(N[C@@H]1CCC[C@H]2CCCCN[C@H]21)c1nnsn1, C12H19N5OS

38
O=C(N[C@@H]1CCC[C@H]2CCCCN[C@H]21)c1nnsn1 C12H19N5OS
N -1.962 -0.254 -0.726
H 3.042 -0.524 0.493
H 1.005 0.256 2.614
C 0.949 -0.742 0.031
H 3.466 1.584 1.387
H -0.260 0.826 0.863
C 2.114 -0.742 1.032
H 0.192 -1.452 0.384
C 0.250 0.618 -0.078
C -3.880 -0.893 0.539
S -5.131 -2.884 0.616
H 2.234 -0.555 -1.685
C 1.552 2.431 0.900
C 1.440 -1.226 -1.335
H -2.070 -1.181 -1.100
H 2.228 -1.758 1.414
H -1.237 1.611 -1.233
C 2.473 1.656 1.841
H 2.593 2.245 2.753
C 2.018 0.240 2.203
N -4.897 -0.614 1.409
H -1.146 0.096 -3.221
C -0.855 0.594 -1.149
O -2.814 1.216 0.791
N -3.857 -2.102 0.008
C 0.332 -1.261 -2.380
N -5.681 -1.629 1.555
C -2.834 0.142 0.222
H 1.959 1.459 -0.850
H -0.402 -2.026 -2.107
H 2.039 3.366 0.618
C -0.333 0.109 -2.493
H 0.400 0.838 -2.843
H 2.664 -0.123 3.004
H 1.902 -2.210 -1.227
H 0.732 -1.559 -3.349
H 0.634 2.704 1.425
N 1.144 1.746 -0.323

Harmonic vibrations (cm^-1): 22, 32, 46, 60, 94, 130, 150, 172, 190, 233, 258, 270, 291, 304, 317, 365, 383, 410, 447, 469, 496, 499, 520, 547, 554, 597, 606, 653, 682, 720, 782, 797, 806, 808, 837, 851, 870, 884, 887, 891, 929, 966, 979, 991, 1000, 1017, 1034, 1064, 1067, 1086, 1094, 1124, 1139, 1167, 1172, 1192, 1208, 1215, 1234, 1238, 1246, 1281, 1289, 1308, 1316, 1329, 1338, 1363, 1364, 1373, 1376, 1382, 1387, 1391, 1396, 1400, 1405, 1424, 1454, 1481, 1485, 1490, 1497, 1501, 1502, 1508, 1511, 1563, 1757, 2996, 3005, 3008, 3012, 3016, 3027, 3036, 3041, 3057, 3062, 3065, 3070, 3074, 3078, 3086, 3089, 3090, 3516, 3626
Zero-point energy: 201.4 kcal/mol
Entropy at 298.15 K (vibrations below 60 cm^-1 counted as 60): 548.3 J/(mol K)
Rotational constants (GHz): 0.623, 0.184, 0.171

### O=C(N[C@@H]1CCC[C@@H]2CCNC[C@@H]21)[C@]12CCCC[C@@H]1CCC2, C19H32N2O

54
O=C(N[C@@H]1CCC[C@@H]2CCNC[C@@H]21)[C@]12CCCC[C@@H]1CCC2 C19H32N2O
H 2.999 2.411 0.714
C -0.981 2.646 1.576
C 0.032 -2.201 -1.924
C -0.393 -3.395 0.746
H 4.049 3.571 -1.211
H 0.364 3.738 -2.051
C 2.255 2.693 -2.031
H -0.034 -4.249 -2.599
H -0.154 -1.374 1.422
C 0.386 2.383 -0.400
H -1.248 -4.928 2.012
H -1.116 1.644 1.985
C -0.542 -1.881 0.532
C 0.736 2.729 -1.846
O 1.483 0.591 0.845
H -2.526 -1.434 2.365
H -1.762 3.275 2.002
H 0.422 4.090 2.477
H 1.004 2.424 2.468
H 2.687 4.672 -1.321
C -0.682 -4.175 -0.537
C 0.198 -3.698 -1.687
H 2.509 2.947 -3.061
H -2.108 -0.406 0.318
H -1.405 3.560 -0.359
C -1.071 2.599 0.038
H -0.988 -1.994 -2.262
C 0.324 -1.422 -0.649
H -3.190 -3.865 0.912
H -0.462 0.309 -1.596
C -2.716 -3.362 1.757
H -2.457 -1.919 -0.500
H 1.245 -3.905 -1.449
H 0.251 2.063 -2.563
C 2.970 3.644 -1.069
C 2.604 3.375 0.393
N -2.835 -1.924 1.532
C 0.760 0.928 -0.082
H 1.366 -1.594 -0.367
H 2.609 1.672 -1.862
C 1.092 3.382 0.530
H 3.043 4.143 1.033
H -3.298 -3.620 2.642
H -1.732 -4.069 -0.822
H 0.749 4.361 0.169
H 0.652 -3.591 1.010
C -1.274 -3.839 1.914
H -0.869 -3.422 2.841
H -0.517 -5.239 -0.354
N 0.198 0.003 -0.904
C -2.016 -1.489 0.404
H -1.763 1.836 -0.322
H 0.706 -1.860 -2.712
C 0.446 3.165 1.901

Harmonic vibrations (cm^-1): 15, 31, 53, 62, 119, 121, 130, 165, 173, 187, 205, 213, 239, 279, 296, 314, 319, 332, 349, 383, 390, 414, 420, 428, 442, 461, 479, 506, 519, 574, 580, 593, 600, 626, 638, 764, 774, 781, 809, 814, 832, 837, 855, 862, 873, 882, 888, 908, 915, 924, 943, 953, 965, 978, 984, 1006, 1015, 1019, 1028, 1040, 1063, 1075, 1080, 1087, 1099, 1110, 1114, 1124, 1130, 1147, 1160, 1160, 1169, 1182, 1190, 1206, 1214, 1225, 1240, 1252, 1259, 1262, 1265, 1284, 1291, 1301, 1310, 1319, 1324, 1328, 1333, 1341, 1343, 1350, 1358, 1366, 1368, 1373, 1375, 1380, 1383, 1385, 1389, 1393, 1405, 1409, 1412, 1426, 1480, 1487, 1488, 1491, 1493, 1494, 1495, 1496, 1499, 1501, 1504, 1508, 1513, 1515, 1535, 1718, 2967, 2999, 3012, 3012, 3018, 3018, 3022, 3023, 3024, 3028, 3034, 3036, 3038, 3040, 3046, 3051, 3062, 3064, 3064, 3072, 3073, 3074, 3076, 3082, 3085, 3088, 3090, 3102, 3107, 3126, 3497, 3640
Zero-point energy: 311.6 kcal/mol
Entropy at 298.15 K (vibrations below 60 cm^-1 counted as 60): 593.6 J/(mol K)
Rotational constants (GHz): 0.551, 0.173, 0.150

### O=C(N[C@@H]1CCC[C@@H]2CCS[C@@H]2C1)c1cncc(/C=N/O)c1, C16H21N3O2S

43
O=C(N[C@@H]1CCC[C@@H]2CCS[C@@H]2C1)c1cncc(/C=N/O)c1 C16H21N3O2S
C -4.891 1.060 1.255
S -3.162 1.678 3.162
N 4.101 2.156 -1.188
C 3.033 1.546 -0.661
H 8.742 -0.729 -3.558
H -5.228 2.753 2.597
H -0.611 -2.028 -0.717
C -0.682 -0.355 0.584
C -1.554 0.789 1.096
O 8.040 -1.254 -3.166
H 0.515 1.085 -0.422
H -2.270 -0.479 2.655
N 7.136 -0.285 -2.735
H -1.478 -0.648 -1.380
C -2.670 0.321 2.030
H 5.924 1.892 -2.102
C 2.886 0.164 -0.600
H 2.282 2.206 -0.246
C 5.069 1.386 -1.674
H 3.833 -1.703 -1.026
C -3.803 -0.850 0.009
H -0.910 1.469 1.655
C -1.329 -1.245 -0.474
C -2.664 -1.867 -0.074
C -4.896 1.718 2.622
H -2.915 -2.618 -0.823
H -5.895 0.773 0.940
C -3.972 -0.153 1.358
H -4.490 1.755 0.513
H 6.056 -1.916 -2.104
C 5.035 -0.015 -1.648
H -3.657 -0.097 -0.771
N 0.559 0.209 0.068
H -4.751 -1.340 -0.221
C 1.695 -0.525 -0.008
H -4.436 -0.861 2.052
H -0.397 -0.981 1.432
C 6.123 -0.833 -2.182
H -2.563 -2.404 0.874
H -5.517 1.164 3.324
C 3.920 -0.626 -1.091
O 1.766 -1.679 0.385
H -1.973 1.366 0.264

Harmonic vibrations (cm^-1): 15, 26, 35, 52, 65, 70, 107, 122, 144, 150, 170, 187, 207, 221, 247, 266, 289, 300, 356, 372, 387, 414, 421, 423, 435, 442, 461, 470, 492, 518, 532, 562, 596, 649, 711, 718, 719, 756, 772, 785, 839, 848, 865, 877, 911, 923, 939, 952, 966, 977, 980, 989, 993, 1005, 1021, 1041, 1042, 1055, 1086, 1095, 1108, 1124, 1145, 1155, 1165, 1190, 1201, 1215, 1226, 1233, 1244, 1263, 1266, 1288, 1294, 1298, 1312, 1320, 1331, 1350, 1359, 1367, 1377, 1382, 1384, 1398, 1401, 1417, 1435, 1466, 1482, 1484, 1486, 1490, 1497, 1500, 1508, 1553, 1613, 1647, 1681, 1728, 3010, 3012, 3017, 3019, 3026, 3034, 3053, 3059, 3062, 3066, 3077, 3079, 3087, 3090, 3124, 3126, 3164, 3193, 3195, 3638, 3839
Zero-point energy: 225.0 kcal/mol
Entropy at 298.15 K (vibrations below 60 cm^-1 counted as 60): 622.6 J/(mol K)
Rotational constants (GHz): 0.780, 0.081, 0.077